**Conformers (calculated, gas phase, atoms numbered as in the SMILES, hydrogens last, machine-learned potential, ±0.1 kcal/mol)**

CC(=O)c1ccccc1C[C@H]1CCC[C@H]2CCCC[C@H]21:

conformer,shape,relative energy (kcal/mol)
1,C1-C2-C4-C5 -136°; C8-C9-C10-C11 -108°; C9-C10-C11-C12 53°; C10 on C11 axial; C16 on C15 axial; C19 on C20 equatorial; C14 on C15 equatorial; C11 on C20 axial,0.00
2,C1-C2-C4-C5 33°; C8-C9-C10-C11 -40°; C9-C10-C11-C12 147°; C10 on C11 axial; C16 on C15 axial; C19 on C20 equatorial; C14 on C15 equatorial; C11 on C20 axial,1.46
3,C1-C2-C4-C5 -13°; C8-C9-C10-C11 -98°; C9-C10-C11-C12 72°,1.68
4,C1-C2-C4-C5 -36°; C8-C9-C10-C11 129°; C9-C10-C11-C12 140°; C10 on C11 axial; C16 on C15 axial; C19 on C20 equatorial; C14 on C15 equatorial; C11 on C20 axial,1.92
5,C1-C2-C4-C5 -12°; C8-C9-C10-C11 105°; C9-C10-C11-C12 174°,2.16

CC(=O)c1ccccc1C[C@H]1CCC[C@H]2CCCC[C@@H]21:

conformer,shape,relative energy (kcal/mol)
1,C1-C2-C4-C5 -12°; C8-C9-C10-C11 -97°; C9-C10-C11-C12 61°; C10 on C11 equatorial; C16 on C15 equatorial; C19 on C20 equatorial; C14 on C15 equatorial; C11 on C20 equatorial,0.00
2,C1-C2-C4-C5 123°; C8-C9-C10-C11 71°; C9-C10-C11-C12 58°; C10 on C11 equatorial; C16 on C15 equatorial; C19 on C20 equatorial; C14 on C15 equatorial; C11 on C20 equatorial,2.55
3,C1-C2-C4-C5 34°; C8-C9-C10-C11 -55°; C9-C10-C11-C12 148°; C10 on C11 equatorial; C16 on C15 equatorial; C19 on C20 equatorial; C14 on C15 equatorial; C11 on C20 equatorial,2.65
4,C1-C2-C4-C5 -131°; C8-C9-C10-C11 -86°; C9-C10-C11-C12 -62°; C10 on C11 equatorial; C16 on C15 equatorial; C19 on C20 equatorial; C14 on C15 equatorial; C11 on C20 equatorial,2.92
5,C1-C2-C4-C5 -129°; C8-C9-C10-C11 -50°; C9-C10-C11-C12 151°; C10 on C11 equatorial; C16 on C15 equatorial; C19 on C20 equatorial; C14 on C15 equatorial; C11 on C20 equatorial,3.90

CC(=O)c1ccccc1C[C@H]1CCC[C@@H]2CCCC[C@@H]21:

conformer,shape,relative energy (kcal/mol)
1,C1-C2-C4-C5 27°; C8-C9-C10-C11 -107°; C9-C10-C11-C12 54°; C10 on C11 equatorial; C16 on C15 axial; C19 on C20 equatorial; C14 on C15 equatorial; C11 on C20 axial,0.00
2,C1-C2-C4-C5 36°; C8-C9-C10-C11 -88°; C9-C10-C11-C12 -61°; C10 on C11 equatorial; C16 on C15 axial; C19 on C20 equatorial; C14 on C15 equatorial; C11 on C20 axial,2.13
3,C1-C2-C4-C5 -31°; C8-C9-C10-C11 42°; C9-C10-C11-C12 57°; C10 on C11 equatorial; C16 on C15 axial; C19 on C20 equatorial; C14 on C15 equatorial; C11 on C20 axial,2.46
4,C1-C2-C4-C5 -114°; C8-C9-C10-C11 -53°; C9-C10-C11-C12 148°; C10 on C11 equatorial; C16 on C15 axial; C19 on C20 equatorial; C14 on C15 equatorial; C11 on C20 axial,3.75
5,C1-C2-C4-C5 -31°; C8-C9-C10-C11 83°; C9-C10-C11-C12 67°,5.90

CC(=O)c1ccccc1CC[P@](C)c1ccccc1:

conformer,shape,relative energy (kcal/mol)
1,C1-C2-C4-C5 -25°; C8-C9-C10-C11 -89°; C9-C10-C11-P12 167°; C10-C11-P12-C13 165°; C11-P12-C14-C15 -141°,0.00
2,C1-C2-C4-C5 -19°; C8-C9-C10-C11 -92°; C9-C10-C11-P12 -176°; C10-C11-P12-C13 57°; C11-P12-C14-C15 112°,0.09
3,C1-C2-C4-C5 20°; C8-C9-C10-C11 90°; C9-C10-C11-P12 -170°; C10-C11-P12-C13 173°; C11-P12-C14-C15 -125°,0.54
4,C1-C2-C4-C5 -93°; C8-C9-C10-C11 -94°; C9-C10-C11-P12 -179°; C10-C11-P12-C13 169°; C11-P12-C14-C15 -132°,1.42
5,C1-C2-C4-C5 -21°; C8-C9-C10-C11 -91°; C9-C10-C11-P12 178°; C10-C11-P12-C13 -76°; C11-P12-C14-C15 52°,1.68

CC(=O)c1ccccc1NS(=O)(=O)c1cccnc1NO:

conformer,shape,relative energy (kcal/mol)
1,C1-C2-C4-C5 -8°; C8-C9-N10-S11 38°; C9-N10-S11-O12 -63°; N10-S11-C14-C15 -112°; N18-C19-N20-O21 -11°; hydrogen bond N10-H···O3 1.77 Å; hydrogen bond N20-H···O13 2.17 Å; hydrogen bond O21-H···N18 1.91 Å,0.00
2,C1-C2-C4-C5 21°; C8-C9-N10-S11 -76°; C9-N10-S11-O12 53°; N10-S11-C14-C15 -93°; N18-C19-N20-O21 -15°; hydrogen bond N10-H···O3 1.92 Å; hydrogen bond N20-H···O12 2.07 Å; hydrogen bond O21-H···N18 1.91 Å,0.57
3,C1-C2-C4-C5 -2°; C8-C9-N10-S11 -16°; C9-N10-S11-O12 -171°; N10-S11-C14-C15 -70°; N18-C19-N20-O21 -15°; hydrogen bond N10-H···O3 1.77 Å; hydrogen bond N20-H···O13 2.03 Å; hydrogen bond O21-H···N18 1.90 Å,1.98
4,C1-C2-C4-C5 -10°; C8-C9-N10-S11 41°; C9-N10-S11-O12 -60°; N10-S11-C14-C15 -109°; N18-C19-N20-O21 -111°; hydrogen bond N10-H···O3 1.79 Å; hydrogen bond O21-H···O13 1.89 Å,3.11

CC(=O)c1ccccc1Nc1cc(/C=N/O)c2ccccc2c1:

conformer,shape,relative energy (kcal/mol)
1,C1-C2-C4-C5 -6°; C8-C9-N10-C11 14°; C9-N10-C11-C12 40°; C12-C13-C14-N15 -28°; C14-N15-O16-H34 178°; hydrogen bond N10-H···O3 1.81 Å,0.00
2,C1-C2-C4-C5 -7°; C8-C9-N10-C11 20°; C9-N10-C11-C12 -155°; C12-C13-C14-N15 -179°; C14-N15-O16-H34 -180°; hydrogen bond N10-H···O3 1.80 Å,0.07
3,C1-C2-C4-C5 -6°; C8-C9-N10-C11 14°; C9-N10-C11-C12 -150°; C12-C13-C14-N15 23°; C14-N15-O16-H34 -179°; hydrogen bond N10-H···O3 1.80 Å,0.34